**Calculated geometry and vibrations (isolated molecules, Å, at the energy minimum)**

C/C(=C/c1ccncc1)CC(=O)O, C10H11NO2

24
C10H11NO2
C 0.60 1.15 0.68
C 1.16 2.18 1.61
H 1.75 2.92 1.08
H 1.81 1.71 2.35
C -3.09 -0.68 -1.85
H 2.35 1.12 -0.55
C -1.38 -0.06 -0.28
H -0.18 -1.74 0.34
C 1.63 0.42 -0.14
C -2.48 0.29 -1.07
C -0.72 0.95 0.56
H -1.37 -3.33 -1.13
O 3.53 -0.97 0.04
H -3.93 -0.43 -2.48
H 1.17 -0.11 -0.98
H 3.93 -1.66 0.58
C -1.66 -2.29 -1.11
H 0.36 2.70 2.15
C 2.38 -0.62 0.66
H -1.38 1.60 1.13
O 2.03 -1.11 1.70
C -0.98 -1.39 -0.30
H -2.84 1.31 -1.09
N -2.70 -1.96 -1.89

Vibrational wavenumbers, cm⁻¹: 25, 45, 53, 99, 135, 154, 194, 256, 317, 354, 388, 407, 465, 482, 527, 542, 636, 658, 674, 677, 757, 816, 834, 883, 886, 899, 910, 956, 988, 1005, 1010, 1056, 1065, 1092, 1106, 1163, 1185, 1223, 1242, 1265, 1281, 1302, 1357, 1379, 1415, 1420, 1442, 1464, 1490, 1499, 1530, 1594, 1644, 1721, 1814, 3028, 3054, 3090, 3102, 3130, 3148, 3171, 3173, 3193, 3197, 3770
Zero-point energy: 121.3 kcal/mol
Entropy at 298.15 K (vibrations below 60 cm^-1 counted as 60): 459.6 J/(mol K)
Rotational constants (GHz): 1.396, 0.488, 0.396

C[P@@H]CC=O, C3H7OP

12
C3H7OP
P -1.17 -0.73 0.07
C 1.19 0.37 0.99
H -0.23 1.23 -1.14
H 0.91 0.75 1.99
H -0.54 -0.16 -2.19
O 1.87 1.03 0.24
H -1.52 0.24 1.04
C -0.92 0.42 -1.35
C 0.59 -0.95 0.64
H -1.89 0.82 -1.63
H 0.57 -1.62 1.50
H 1.15 -1.42 -0.17

Vibrational wavenumbers, cm⁻¹: 96, 121, 182, 248, 299, 491, 649, 714, 725, 765, 895, 920, 989, 1030, 1073, 1188, 1209, 1336, 1418, 1452, 1474, 1481, 1762, 2379, 2922, 3044, 3065, 3130, 3134, 3142
Zero-point energy: 59.1 kcal/mol
Entropy at 298.15 K (vibrations below 60 cm^-1 counted as 60): 337.2 J/(mol K)
Rotational constants (GHz): 6.578, 2.753, 2.152

CC(=O)O/C(=C/F)C1CC1, C7H9FO2

19
C7H9FO2
F 0.96 -1.30 -2.69
C 0.57 1.62 -1.95
O 1.19 -0.70 1.81
H 0.09 1.14 -2.79
C 0.29 -1.51 -1.55
H -0.15 -2.49 -1.47
H 1.60 0.99 -0.09
C -0.27 1.95 -0.76
H -0.46 -1.18 3.73
C 0.72 0.82 -0.69
H -1.32 1.69 -0.80
H -1.43 -2.16 2.60
O -0.61 -0.90 0.47
C 0.01 -0.90 1.68
H 1.38 2.28 -2.20
H -1.76 -0.44 2.76
C 0.18 -0.56 -0.63
C -0.97 -1.19 2.77
H -0.04 2.84 -0.20

Vibrational wavenumbers, cm⁻¹: 40, 52, 76, 95, 145, 167, 238, 319, 333, 353, 430, 567, 584, 616, 731, 745, 807, 837, 850, 917, 947, 953, 1028, 1059, 1072, 1086, 1111, 1137, 1169, 1201, 1206, 1225, 1266, 1335, 1410, 1434, 1477, 1481, 1487, 1517, 1753, 1818, 3068, 3143, 3152, 3161, 3184, 3189, 3235, 3240, 3255
Zero-point energy: 93.9 kcal/mol
Entropy at 298.15 K (vibrations below 60 cm^-1 counted as 60): 428.0 J/(mol K)
Rotational constants (GHz): 2.021, 0.927, 0.742